Reaction thermochemistry (calculated, gas phase, 298.15 K, ±0.6 kcal/mol)

| reaction | type | reaction enthalpy (kcal/mol) |
| --- | --- | --- |
| CC1CC(C#N)OC1=O + methane, C = hydrogen cyanide, C#N + CC1CC(C)C(=O)O1 | exchange of groups with methane | 1.3 |
| CC1CC(C#N)OC1=O + chlorine, ClCl = N#CC1CC(CCl)C(=O)O1 + hydrogen chloride, Cl | chlorination of a saturated carbon | -26.9 |
| CC1CC(C#N)OC1=O + chlorine, ClCl = CC1(Cl)CC(C#N)OC1=O + hydrogen chloride, Cl | chlorination of a saturated carbon | -27.7 |
| CC1CC(C#N)OC1=O + water, O = CC1CC(C(N)=O)OC1=O | addition of water to the C≡N bond | -24.4 |
| CC1CC(C=O)OC1=O + hydroxylamine, NO = CC1CC(C=NO)OC1=O + water, O | oxime formation | -14.2 |
| CC1CC(C=O)OC1=O + hydrogen peroxide, OO = CC1CC(C(=O)O)OC1=O + water, O | oxidation of the C(=O)-H group with hydrogen peroxide | -87.4 |
| CC1CC(C=O)OC1=O + methylamine, CN = CN=CC1CC(C)C(=O)O1 + water, O | imine formation with methylamine | -6.8 |
| CC1CC(C=O)OC1=O + methane, C = formaldehyde, C=O + CC1CC(C)C(=O)O1 | exchange of groups with methane | 6.0 |